# (SrO)2 clusters by shape (from a machine-learned potential, ±1.7 kJ/mol), computed

shape	neighbours per atom	length × width × height (Å)	energy above the lowest (kJ/mol)
chain	1.5	6.4 × 0.0 × 0.0	256
flat ring	2.0	2.4 × 2.1 × 0.0	0

Lowest (Å):
4
Sr2O2
Sr      0.636     -0.698      0.979
O      -1.400     -0.195      0.474
O       1.049      1.332      0.375
Sr     -0.988      1.835     -0.130